# Conformers (computed, isolated molecules, atoms numbered as in the SMILES, hydrogens last, ±0.1 kcal/mol)

## COC(=O)[C@H]1CC[C@H](Br)C1

| conformer | shape | energy above the lowest (kcal/mol) |
| --- | --- | --- |
| 1 | C1-O2-C3-O4 1°; O2-C3-C5-C6 90° | 0.00 |
| 2 | C1-O2-C3-O4 0°; O2-C3-C5-C6 -55° | 1.08 |
| 3 | C1-O2-C3-O4 1°; O2-C3-C5-C6 101° | 1.14 |

## COC(=O)[C@H]1CC[C@@H](Br)C1

| conformer | shape | energy above the lowest (kcal/mol) |
| --- | --- | --- |
| 1 | C1-O2-C3-O4 -2°; O2-C3-C5-C6 -164° | 0.00 |
| 2 | C1-O2-C3-O4 0°; O2-C3-C5-C6 45° | 0.23 |
| 3 | C1-O2-C3-O4 1°; O2-C3-C5-C6 90° | 0.46 |
| 4 | C1-O2-C3-O4 -3°; O2-C3-C5-C6 -173° | 0.81 |
| 5 | C1-O2-C3-O4 0°; O2-C3-C5-C6 -70° | 1.24 |

## COC(=O)[C@H]1CC[C@H](C#N)C1

| conformer | shape | energy above the lowest (kcal/mol) |
| --- | --- | --- |
| 1 | C1-O2-C3-O4 0°; O2-C3-C5-C6 89° | 0.00 |
| 2 | C1-O2-C3-O4 0°; O2-C3-C5-C6 82° | 0.07 |
| 3 | C1-O2-C3-O4 1°; O2-C3-C5-C6 83° | 0.12 |
| 4 | C1-O2-C3-O4 -1°; O2-C3-C5-C6 161° | 0.39 |